**Computed electron affinities of radicals (isolated molecules, 298.15 K, ±0.02 eV)**

| radical | anion | electron affinity (eV) |
| --- | --- | --- |
| [N-]=[N+]=C[S] | [N-]=[N+]=C[S-] | 1.748 |
| [O]OCC=CCO | [O-]OCC=CCO | 1.515 |
| CN=C([NH])CC(C)(C)C | CN=C([NH-])CC(C)(C)C | 2.048 |
| [CH2]S(=O)CC(=N)C1CO1 | [CH2-]S(=O)CC(=N)C1CO1 | 2.077 |
| CS(=O)[CH]C(=N)C1CO1 | CS(=O)[CH-]C(=N)C1CO1 | 2.378 |
| C1COC2C[N]CC2C1 | C1COC2C[N-]CC2C1 | 0.586 |